Computed geometry (isolated molecules, Å, at the energy minimum)

18
C4H6F3NO3S
C 0.3085 0.2800 -0.2559
O 1.0176 2.4091 -0.1415
C -1.8480 -0.2680 2.5631
H 1.9601 1.2551 -2.4191
F -3.0505 0.0970 2.1091
S 0.4384 -0.5215 -1.9172
H -0.8087 -1.4114 0.4222
O -0.8525 0.1702 1.7754
F -1.6785 0.2458 3.7644
C 2.0398 0.1742 -2.3227
N 0.0728 1.7273 -0.4582
H 1.2387 0.0982 0.2853
H -1.8092 -0.0077 -0.0587
H 2.7543 -0.1047 -1.5513
O 0.6478 -1.9534 -1.6158
H 2.3214 -0.2648 -3.2764
F -1.8636 -1.5995 2.6664
C -0.8884 -0.3258 0.4308
SMILES: C[S@@](=O)[C@H](COC(F)(F)F)N=O

25
C10H10N2O2S
S -2.5239 -2.1138 0.7430
C 3.5563 2.9181 -1.4332
H -2.9885 -1.2386 2.9166
H 2.2709 -0.9667 0.6404
C 0.4859 0.8303 -1.6069
H 1.1501 2.6471 -2.5431
C -3.5185 -1.2593 1.9659
H 3.8909 0.8529 0.2161
H -0.4656 0.8218 -2.1224
H 0.2879 -2.1980 -0.1265
N -0.4709 -0.8736 1.9729
O -0.5259 0.1821 2.5604
C -1.1752 -0.8578 0.6780
H -4.4372 -1.8316 2.0642
C 2.0243 -0.1772 -0.0571
C 2.9367 0.8419 -0.2896
H -1.6391 0.1144 0.4938
C 0.7935 -0.1950 -0.7120
N 4.3144 3.7703 -1.6343
C -0.2124 -1.2771 -0.4287
C 2.6173 1.8620 -1.1865
O -3.2127 -1.9644 -0.5587
H -3.7355 -0.2539 1.6108
H -0.8106 -1.4892 -1.3156
C 1.3877 1.8556 -1.8476
SMILES: C[S@@](=O)[C@H](Cc1ccc(C#N)cc1)N=O

18
C4H9NO3S
C 1.4304 -1.5596 0.8236
O -1.0740 -1.2709 1.6067
H 1.0924 0.8239 -0.5264
N -0.1147 1.5969 -1.9838
C 0.0201 0.7790 -0.7320
H -0.5763 0.4177 1.8882
O -0.6770 1.0433 -2.8947
H -1.5389 -0.6523 -1.1446
O -0.1996 1.2835 1.6491
H -0.4636 2.6466 0.1852
H 1.5777 -0.5486 1.1963
H 0.0322 -1.1171 -1.7711
H 2.0242 -1.7522 -0.0688
C -0.6764 1.5944 0.3677
H -1.7582 1.4470 0.2906
S -0.3055 -1.8070 0.4444
H 1.6776 -2.2834 1.5956
C -0.4702 -0.6413 -0.9260
SMILES: C[S@@](=O)C[C@H](CO)N=O